Conformers (calculated, gas phase, atoms numbered as in the SMILES, hydrogens last, machine-learned potential, ±0.1 kcal/mol)

**O=C(Cc1nn[nH]n1)N(C(=O)Nc1ccccc1)c1cnco1**

conformer	shape	ΔE (kcal/mol)
1	O1-C2-C3-C4 1°; C2-C3-C4-N5 92°; O1-C2-N9-C10 5°; C2-N9-C10-O11 175°; N9-C10-N12-C13 179°; hydrogen bond N12-H···O1 1.79 Å	0.00
2	O1-C2-C3-C4 -4°; C2-C3-C4-N5 -87°; O1-C2-N9-C10 5°; C2-N9-C10-O11 176°; N9-C10-N12-C13 179°; hydrogen bond N12-H···O1 1.79 Å	0.01
3	O1-C2-C3-C4 125°; C2-C3-C4-N5 -18°; O1-C2-N9-C10 168°; C2-N9-C10-O11 -20°; N9-C10-N12-C13 178°	3.21

**C[C@H](CCCO)c1nc2nonc2nc1F**

conformer	shape	ΔE (kcal/mol)
1	C1-C2-C3-C4 -177°; C2-C3-C4-C5 -50°; C3-C4-C5-O6 76°; C4-C5-O6-H27 178°; C1-C2-C7-N8 88°	0.00
2	C1-C2-C3-C4 162°; C2-C3-C4-C5 63°; C3-C4-C5-O6 -72°; C4-C5-O6-H27 -72°; C1-C2-C7-N8 85°	0.21
3	C1-C2-C3-C4 160°; C2-C3-C4-C5 57°; C3-C4-C5-O6 47°; C4-C5-O6-H27 168°; C1-C2-C7-N8 -114°	1.45
4	C1-C2-C3-C4 179°; C2-C3-C4-C5 -49°; C3-C4-C5-O6 -52°; C4-C5-O6-H27 -175°; C1-C2-C7-N8 96°	1.45
5	C1-C2-C3-C4 -56°; C2-C3-C4-C5 -167°; C3-C4-C5-O6 64°; C4-C5-O6-H27 180°; C1-C2-C7-N8 21°	1.79

**C=CCN(C)/C=C/CN**

conformer	shape	ΔE (kcal/mol)
1	C1-C2-C3-N4 121°; C2-C3-N4-C5 -64°; C3-N4-C6-C7 -148°; C6-C7-C8-N9 -124°; C7-C8-N9-H22 63°	0.00
2	C1-C2-C3-N4 -121°; C2-C3-N4-C5 64°; C3-N4-C6-C7 148°; C6-C7-C8-N9 -115°; C7-C8-N9-H22 -180°	0.05
3	C1-C2-C3-N4 -10°; C2-C3-N4-C5 -73°; C3-N4-C6-C7 -157°; C6-C7-C8-N9 -121°; C7-C8-N9-H22 -178°	0.30
4	C1-C2-C3-N4 -9°; C2-C3-N4-C5 -74°; C3-N4-C6-C7 -158°; C6-C7-C8-N9 116°; C7-C8-N9-H22 180°	0.38
5	C1-C2-C3-N4 9°; C2-C3-N4-C5 73°; C3-N4-C6-C7 159°; C6-C7-C8-N9 -110°; C7-C8-N9-H22 52°	0.43

**CC(C)(C)/C=C/C=C=O**

conformer	shape	ΔE (kcal/mol)
1	C1-C2-C5-C6 -121°; C5-C6-C7-C8 -180°	0.00
2	C1-C2-C5-C6 0°; C5-C6-C7-C8 0°	1.51

**O=C(O)[C@H]1CCN[C@H](Cc2ccccc2)C1**

conformer	shape	ΔE (kcal/mol)
1	O1-C2-O3-H17 0°; O1-C2-C4-C5 -130°; N7-C8-C9-C10 62°; C8-C9-C10-C11 -101°; C2 on C4 axial; C9 on C8 equatorial	0.00
2	O1-C2-O3-H17 1°; O1-C2-C4-C5 9°; N7-C8-C9-C10 61°; C8-C9-C10-C11 -101°; C2 on C4 axial; C9 on C8 equatorial	0.17
3	O1-C2-O3-H17 0°; O1-C2-C4-C5 2°; N7-C8-C9-C10 175°; C8-C9-C10-C11 104°; C2 on C4 axial; C9 on C8 equatorial	1.12
4	O1-C2-O3-H17 -1°; O1-C2-C4-C5 -127°; N7-C8-C9-C10 -179°; C8-C9-C10-C11 -64°; C2 on C4 axial; C9 on C8 equatorial	1.46
5	O1-C2-O3-H17 -1°; O1-C2-C4-C5 -134°; N7-C8-C9-C10 -63°; C8-C9-C10-C11 -93°; C2 on C4 axial; C9 on C8 equatorial	1.56

**CN(/C=C\c1ccccc1)Cc1ccccc1**

conformer	shape	ΔE (kcal/mol)
1	C1-N2-C3-C4 -179°; C3-C4-C5-C6 26°; C1-N2-C11-C12 74°; N2-C11-C12-C13 -159°	0.00
2	C1-N2-C3-C4 169°; C3-C4-C5-C6 160°; C1-N2-C11-C12 55°; N2-C11-C12-C13 -104°	0.65
3	C1-N2-C3-C4 -7°; C3-C4-C5-C6 -49°; C1-N2-C11-C12 -62°; N2-C11-C12-C13 134°	1.41
4	C1-N2-C3-C4 -145°; C3-C4-C5-C6 47°; C1-N2-C11-C12 -60°; N2-C11-C12-C13 129°	1.43